Proton affinities (calculated, gas phase, 298.15 K, machine-learned potential, ±0.6 kcal/mol)

**NC(=O)c1ccc2cc(S)oc2c1**

ion formed: atom, proton affinity (kcal/mol)
NC(=[OH+])c1ccc2cc(S)oc2c1: O, 216.4
NC(=O)c1ccc2cc([SH2+])oc2c1: S, 181.8

**CC(CN)OS(C)(=O)=O**

CC(C[NH3+])OS(C)(=O)=O: N, 225.2

**C=C(C=Cc1ccncc1)C(=O)O**

C=C(C=Cc1cc[nH+]cc1)C(=O)O: N, 229.9
C=C(C=Cc1ccncc1)C(O)=[OH+]: O, 193.3

**Clc1ccc(C2OCOO2)cc1**

Clc1ccc(C2OC[OH+]O2)cc1: O, 174.6

**CC(=O)C1CC(c2ccccc2)CO1**

CC(=[OH+])C1CC(c2ccccc2)CO1: O, 208.1
CC(=O)C1CC(c2ccccc2)C[OH+]1: O, 207.6

**COCc1ccnc(CN)n1**

COCc1ccnc(CN)[nH+]1: N, 232.5
COCc1cc[nH+]c(CN)n1: N, 231.6
COCc1ccnc(C[NH3+])n1: N, 227.7